Computed heats of reaction (gas phase, 298.15 K, ±1.8 kJ/mol)

reaction: type; heat of reaction (kJ/mol); ΔG (kJ/mol); log10 K
SCCCCl = C=CCS + hydrogen chloride (Cl): loss of hydrogen chloride; 64; 19; -3.3
SCCCCl + methane (C) = CCCS + chloromethane (CCl): exchange of groups with methane; 22; 15; -2.6